Isomers (calculated, isolated molecules, 298.15 K, ±1 kJ/mol)

C10H12N4O2S2

| isomer | enthalpy above the lowest of these (kJ/mol) |
| --- | --- |
| O=C(Nc1cccnc1)[C@H]1C[C@H](S)N(/C=N/O)S1 | 0.0 |
| O=C(Nc1cccnc1)[C@H]1C[C@@H](S)N(/C=N/O)S1 | 2.0 |
| O=C(Nc1cccnc1)[C@H]1C[C@H](S)N(/C=N\O)S1 | 6.1 |
| O=C(Nc1cccnc1)[C@H]1C[C@@H](S)N(/C=N\O)S1 | 10.7 |

C5H10N2O

| isomer | enthalpy above the lowest of these (kJ/mol) |
| --- | --- |
| O/N=C/[C@H]1CCCN1 | 0.0 |
| O/N=C\[C@H]1CCCN1 | 3.6 |